**Heats of reaction, calculated (gas phase, 298.15 K, machine-learned potential, ±4 kJ/mol)**

reaction: type, heat of reaction (kJ/mol), ΔG (kJ/mol), log10 K
COC(=O)c1ccccc1S(C)(=O)=O + ClCl (chlorine) → COC(=O)c1cccc(Cl)c1S(C)(=O)=O + Cl (hydrogen chloride): chlorination of the aromatic ring, -93, -90, 15.8
COC(=O)c1ccccc1S(C)(=O)=O + ClCl (chlorine) → CS(=O)(=O)c1ccccc1C(=O)OCCl + Cl (hydrogen chloride): chlorination of a saturated carbon, -118, -114, 20.0
COC(=O)c1ccccc1S(C)(=O)=O + O[N+](=O)[O-] (nitric acid) → COC(=O)c1ccc([N+](=O)[O-])cc1S(C)(=O)=O + O (water): nitration of the aromatic ring with nitric acid, -115, -110, 19.2
COC(=O)c1ccccc1S(C)(=O)=O + ClCl (chlorine) → COC(=O)c1ccccc1S(=O)(=O)CCl + Cl (hydrogen chloride): chlorination of a saturated carbon, -98, -96, 16.8
N#CC(C=O)NC(=O)c1ccccc1 + CN (methylamine) → CN=CC(C#N)NC(=O)c1ccccc1 + O (water): imine formation with methylamine, -33, -27, 4.7
N#CC(C=O)NC(=O)c1ccccc1 + O[N+](=O)[O-] (nitric acid) → N#CC(C=O)NC(=O)c1ccc([N+](=O)[O-])cc1 + O (water): nitration of the aromatic ring with nitric acid, -120, -114, 19.9
N#CC(C=O)NC(=O)c1ccccc1 + C (methane) → C=O (formaldehyde) + CC(C#N)NC(=O)c1ccccc1: exchange of groups with methane, 26, 20, -3.5
N#CC(C=O)NC(=O)c1ccccc1 + CO (methanol) → COC(O)C(C#N)NC(=O)c1ccccc1: addition of methanol to the carbonyl group, -67, -13, 2.3
C=C(C)C1CC1c1ccc(N)cc1 + O[N+](=O)[O-] (nitric acid) → C=C(C)C1CC1c1ccc(N)cc1[N+](=O)[O-] + O (water): nitration of the aromatic ring with nitric acid, -124, -115, 20.2
C=C(C)C1CC1c1ccc(N)cc1 + ClCl (chlorine) → C=C(C)C1CC1c1ccc(N)c(Cl)c1 + Cl (hydrogen chloride): chlorination of the aromatic ring, -131, -129, 22.6
C=C(C)C1CC1c1ccc(N)cc1 + C (methane) → C=CC (propene) + CC1CC1c1ccc(N)cc1: exchange of groups with methane, 25, 15, -2.6
C=C(C)C1CC1c1ccc(N)cc1 + Br (hydrogen bromide) → CC(CBr)C1CC1c1ccc(N)cc1: addition of hydrogen bromide to the C=C bond, -67, -21, 3.7
COC(C)(O)c1ccc([N+](=O)[O-])cc1 → C=C(OC)c1ccc([N+](=O)[O-])cc1 + O (water): loss of water, 59, 12, -2.2
COC(C)(O)c1ccc([N+](=O)[O-])cc1 + ClCl (chlorine) → COC(C)(O)c1ccc([N+](=O)[O-])cc1Cl + Cl (hydrogen chloride): chlorination of the aromatic ring, -106, -102, 17.8
COC(C)(O)c1ccc([N+](=O)[O-])cc1 + ClCl (chlorine) → CC(O)(OCCl)c1ccc([N+](=O)[O-])cc1 + Cl (hydrogen chloride): chlorination of a saturated carbon, -128, -123, 21.6
COC(C)(O)c1ccc([N+](=O)[O-])cc1 + ClCl (chlorine) → COC(C)(O)c1ccc([N+](=O)[O-])c(Cl)c1 + Cl (hydrogen chloride): chlorination of the aromatic ring, -93, -91, 15.9
C=CC1CC(C2CC2)CCC1Br → C=CC1C=CCC(C2CC2)C1 + Br (hydrogen bromide): loss of hydrogen bromide, 76, 31, -5.4
C=CC1CC(C2CC2)CCC1Br → C=CC1=CCCC(C2CC2)C1 + Br (hydrogen bromide): loss of hydrogen bromide, 53, 8, -1.3
C=CC1CC(C2CC2)CCC1Br + ClCl (chlorine) → C=CC1CC(C2CC2)CC(Cl)C1Br + Cl (hydrogen chloride): chlorination of a saturated carbon, -122, -119, 20.8
C=CC1CC(C2CC2)CCC1Br + BrBr (bromine) → BrCC(Br)C1CC(C2CC2)CCC1Br: addition of bromine to the C=C bond, -113, -60, 10.5
N#Cc1ccc(C2C(=O)NC(=O)C2C(F)F)cc1 + C (methane) → C#N (hydrogen cyanide) + Cc1ccc(C2C(=O)NC(=O)C2C(F)F)cc1: exchange of groups with methane, 33, 28, -5.0
N#Cc1ccc(C2C(=O)NC(=O)C2C(F)F)cc1 + O[N+](=O)[O-] (nitric acid) → N#Cc1ccc(C2C(=O)NC(=O)C2C(F)F)c([N+](=O)[O-])c1 + O (water): nitration of the aromatic ring with nitric acid, -113, -103, 18.1
N#Cc1ccc(C2C(=O)NC(=O)C2C(F)F)cc1 + ClCl (chlorine) → N#Cc1ccc(C2C(=O)NC(=O)C2(Cl)C(F)F)cc1 + Cl (hydrogen chloride): chlorination of a saturated carbon, -99, -95, 16.6
N#Cc1ccc(C2C(=O)NC(=O)C2C(F)F)cc1 + ClCl (chlorine) → N#Cc1ccc(C2C(=O)NC(=O)C2C(F)F)cc1Cl + Cl (hydrogen chloride): chlorination of the aromatic ring, -113, -110, 19.2